Bonds broken and formed, calculated (isolated molecules, 298.15 K, bond dissociation enthalpies in kcal/mol, machine-learned potential, ±0.5 kcal/mol):

CC(C)C1CC(=O)N(c2ccccc2)C1 + hydrogen fluoride, F -> CC(C)F + O=C1CCCN1c1ccccc1
Broken: C-C in CC(C)C1CC(=O)N(c2ccccc2)C1 86.8, F-H in hydrogen fluoride, F 136.3
Formed: C-F in CC(C)F 115.3, C-H in O=C1CCCN1c1ccccc1 98.3
ΔH = 223.1 - 213.6 = 9.5 kcal/mol

O=C(O)N1CCNCC1 + chloromethane, CCl -> methane, C + O=C(O)N1CCNCC1Cl
Broken: H-C in O=C(O)N1CCNCC1 95.1, C-Cl in chloromethane, CCl 83.6
Formed: H-C in methane, C 104.7, C-Cl in O=C(O)N1CCNCC1Cl 82.6
ΔH = 178.7 - 187.3 = -8.6 kcal/mol

CC(=O)OCNC(=O)CN + hydrogen, [H][H] -> CC(=O)NCOC(C)=O + ammonia, N
Broken: C-N in CC(=O)OCNC(=O)CN 83.6, H-H in hydrogen, [H][H] 104.1
Formed: C-H in CC(=O)NCOC(C)=O 98.4, N-H in ammonia, N 107.2
ΔH = 187.7 - 205.6 = -17.9 kcal/mol

NCc1ccnc(CN)c1 + hydrogen bromide, Br -> NCc1ccnc(Br)c1 + methylamine, CN
Broken: C-C in NCc1ccnc(CN)c1 92.2, Br-H in hydrogen bromide, Br 87.2
Formed: C-Br in NCc1ccnc(Br)c1 77.8, C-H in methylamine, CN 92.7
ΔH = 179.4 - 170.5 = 8.9 kcal/mol

CCNc1ccccc1 + methane, C -> CC(C)Nc1ccccc1 + hydrogen, [H][H]
Broken: C-H in CCNc1ccccc1 90.8, C-H in methane, C 104.7
Formed: C-C in CC(C)Nc1ccccc1 81.4, H-H in hydrogen, [H][H] 104.1
ΔH = 195.5 - 185.5 = 10.0 kcal/mol